**Conformers (calculated, isolated molecules, atoms numbered as in the SMILES, hydrogens last, from a machine-learned potential, ±0.4 kJ/mol)**

C#CCCC(=O)/N=C\[S@@](C)=O

conformer: shape | energy above the lowest (kJ/mol)
1: C2-C3-C4-C5 -58°; C3-C4-C5-O6 155°; C4-C5-N7-C8 123°; N7-C8-S9-C10 99° | 0.00
2: C2-C3-C4-C5 73°; C3-C4-C5-O6 4°; C4-C5-N7-C8 -108°; N7-C8-S9-C10 -93° | 0.96
3: C2-C3-C4-C5 -179°; C3-C4-C5-O6 5°; C4-C5-N7-C8 111°; N7-C8-S9-C10 93° | 2.06
4: C2-C3-C4-C5 -179°; C3-C4-C5-O6 71°; C4-C5-N7-C8 -106°; N7-C8-S9-C10 -94° | 2.74
5: C2-C3-C4-C5 -67°; C3-C4-C5-O6 -120°; C4-C5-N7-C8 -111°; N7-C8-S9-C10 -101° | 3.74

O=C(Nc1cnon1)Nc1ncon1

1: O1-C2-N3-C4 0°; C2-N3-C4-C5 1°; O1-C2-N9-C10 180°; C2-N9-C10-N11 -179°; hydrogen bond N3-H···N14 1.95 Å | 0.00
2: O1-C2-N3-C4 0°; C2-N3-C4-C5 0°; O1-C2-N9-C10 180°; C2-N9-C10-N11 0°; hydrogen bond N3-H···N11 1.95 Å | 2.35
3: O1-C2-N3-C4 0°; C2-N3-C4-C5 -180°; O1-C2-N9-C10 180°; C2-N9-C10-N11 -180°; hydrogen bond N3-H···N14 1.91 Å | 24.17
4: O1-C2-N3-C4 179°; C2-N3-C4-C5 -179°; O1-C2-N9-C10 0°; C2-N9-C10-N11 -179°; hydrogen bond N9-H···N8 1.96 Å | 26.75

18
O=C(Nc1cnon1)Nc1ncon1 conformer 1, 0.00 kJ/mol
O 1.5932 -0.6165 -1.5698
C 0.8682 -0.4014 -0.6240
N -0.2723 0.3456 -0.6708
C -0.7161 0.9447 -1.8347
C -0.1764 0.9305 -3.1514
N -0.9546 1.6441 -3.9116
O -1.9596 2.1004 -3.1111
N -1.8046 1.6620 -1.8221
N 1.1781 -0.9339 0.6245
C 0.5174 -0.8143 1.8137
N 1.0186 -1.4225 2.9398
C 0.1377 -1.0801 3.8194
O -0.8533 -0.3270 3.3581
N -0.5936 -0.1474 1.9928
H -0.8258 0.4843 0.1668
H 0.7050 0.4452 -3.5226
H 2.0214 -1.4822 0.6374
H 0.1167 -1.3315 4.8656

18
O=C(Nc1cnon1)Nc1ncon1 conformer 2, 2.35 kJ/mol
O -1.4630 0.2704 1.8489
C -0.8623 0.3255 0.7986
N 0.2019 -0.4617 0.4715
C 0.7083 -1.4178 1.3292
C 0.3021 -1.8019 2.6380
N 1.0919 -2.7542 3.0407
O 1.9752 -2.9750 2.0261
N 1.7308 -2.1409 0.9657
N -1.2560 1.2440 -0.1715
C -0.7436 1.4966 -1.4153
N 0.3311 0.8275 -1.9504
C 0.4375 1.3997 -3.1063
O -0.4550 2.3450 -3.3354
N -1.2631 2.4163 -2.1874
H 0.6484 -0.3454 -0.4302
H -0.4975 -1.4215 3.2429
H -2.0431 1.8030 0.1138
H 1.1566 1.1905 -3.8791

18
O=C(Nc1cnon1)Nc1ncon1 conformer 3, 24.17 kJ/mol
O 2.1261 -0.6418 -1.3749
C 1.0917 -0.2368 -0.9146
N 0.6208 -0.4969 0.3478
C 1.2767 -1.2769 1.2804
C 0.7798 -1.5520 2.5859
N 1.6342 -2.3098 3.2029
O 2.6507 -2.5163 2.3211
N 2.4268 -1.8717 1.1224
N 0.2499 0.5777 -1.6835
C -0.9547 1.1353 -1.3753
N -1.6108 1.9099 -2.3038
C -2.6738 2.2384 -1.6501
O -2.7494 1.7518 -0.4169
N -1.5788 1.0015 -0.2314
H -0.2679 -0.0994 0.6240
H -0.1322 -1.2313 3.0582
H 0.6036 0.7678 -2.6060
H -3.4926 2.8505 -1.9862

18
O=C(Nc1cnon1)Nc1ncon1 conformer 4, 26.75 kJ/mol
O -1.7403 -0.7010 -1.5565
C -1.0717 -0.2201 -0.6785
N -1.6706 0.6088 0.2787
C -1.1278 1.2430 1.3655
C -1.8259 2.0582 2.3044
N -0.9800 2.4830 3.1924
O 0.2289 1.9663 2.8484
N 0.1293 1.1963 1.7110
N 0.2750 -0.4048 -0.5097
C 1.0572 -1.1866 -1.3304
N 2.3958 -1.2957 -1.0289
C 2.7978 -2.0757 -1.9753
O 1.8523 -2.4551 -2.8221
N 0.6550 -1.8471 -2.3841
H -2.6575 0.7130 0.1199
H -2.8667 2.3256 2.3472
H 0.7549 0.0352 0.2658
H 3.7944 -2.4435 -2.1478

C/C=C/[C@@H](C=O)COC

1: C2-C3-C4-C5 111°; C3-C4-C5-O6 96°; C3-C4-C7-O8 172°; C4-C7-O8-C9 172° | 0.00
2: C2-C3-C4-C5 -23°; C3-C4-C5-O6 122°; C3-C4-C7-O8 61°; C4-C7-O8-C9 -179° | 1.72